Bonds broken and formed (computed, gas phase, 298.15 K, bond dissociation enthalpies in kJ/mol, ±2 kJ/mol)

O=CCCCCCC(F)(F)F + S -> O=CCS + CCCCC(F)(F)F
Broken: C-C in O=CCCCCCC(F)(F)F 346.0, S-H in S 380.5
Formed: C-S in O=CCS 280.8, C-H in CCCCC(F)(F)F 424.8
ΔH = 726.5 - 705.6 = 20.9 kJ/mol

NC1CC([N+](=O)[O-])CCC1=O + [H][H] -> O=C1CCC([N+](=O)[O-])CC1 + N
Broken: C-N in NC1CC([N+](=O)[O-])CCC1=O 331.4, H-H in [H][H] 435.4
Formed: C-H in O=C1CCC([N+](=O)[O-])CC1 383.1, N-H in N 448.6
ΔH = 766.8 - 831.7 = -64.9 kJ/mol